Relaxed molecules, calculated positions (Å). Atoms in the order of the SMILES, hydrogens last

## COC/C(C)=C/Cc1ccccc1

29
COC/C(C)=C/Cc1ccccc1
C 1.20 2.35 1.81
O 0.48 1.93 2.95
C 0.36 0.52 3.01
C -0.52 -0.04 1.93
C -1.92 0.50 1.92
C -0.02 -0.95 1.08
C -0.74 -1.62 -0.06
C -0.21 -1.16 -1.40
C 0.39 -2.05 -2.28
C 0.88 -1.61 -3.51
C 0.77 -0.28 -3.87
C 0.17 0.62 -2.99
C -0.31 0.18 -1.76
H 1.28 3.43 1.87
H 2.20 1.91 1.80
H 0.69 2.07 0.88
H -0.08 0.32 3.99
H 1.35 0.05 2.97
H -2.50 0.15 1.07
H -1.89 1.59 1.90
H -2.45 0.21 2.83
H 1.02 -1.22 1.19
H -0.60 -2.70 0.02
H -1.81 -1.43 0.00
H 0.47 -3.09 -2.01
H 1.34 -2.32 -4.19
H 1.15 0.07 -4.82
H 0.08 1.67 -3.26
H -0.77 0.89 -1.08

Bonds of each atom but hydrogen, with their lengths:
C1: O2 1.41, H14 1.08, H15 1.09, H16 1.10
O2: C1 1.41, C3 1.42
C3: O2 1.42, C4 1.50, H17 1.09, H18 1.10
C4: C3 1.50, C5 1.50, C6 1.34
C5: C4 1.50, H19 1.09, H20 1.09, H21 1.09
C6: C4 1.34, C7 1.51, H22 1.08
C7: C6 1.51, C8 1.51, H23 1.09, H24 1.09
C8: C7 1.51, C9 1.39, C13 1.39
C9: C8 1.39, C10 1.40, H25 1.08
C10: C9 1.40, C11 1.38, H26 1.09
C11: C10 1.38, C12 1.39, H27 1.08
C12: C11 1.39, C13 1.39, H28 1.09
C13: C8 1.39, C12 1.39, H29 1.09

Angles: C1–O2–C3 112°, O2–C3–C4 113°, C3–C4–C5 115°, C3–C4–C6 119°, C5–C4–C6 126°, C4–C6–C7 127°, C6–C7–C8 112°, C7–C8–C9 121°, C7–C8–C13 120°, C9–C8–C13 119°, C8–C9–C10 121°, C9–C10–C11 120°, C10–C11–C12 119°, C11–C12–C13 120°, C8–C13–C12 121°

C4=C6 E: C3 and C7 on opposite sides

## N#CC[C@@H](O)c1ccc(C#N)cc1

21
N#CC[C@@H](O)c1ccc(C#N)cc1
N 2.93 0.68 3.78
C 2.21 0.21 3.01
C 1.31 -0.28 1.97
C 0.89 0.88 1.04
O 2.03 1.46 0.44
C -0.02 0.36 -0.04
C 0.47 0.08 -1.31
C -0.37 -0.45 -2.28
C -1.71 -0.70 -1.97
C -2.58 -1.25 -2.97
N -3.29 -1.69 -3.78
C -2.21 -0.42 -0.70
C -1.36 0.11 0.26
H 0.43 -0.73 2.43
H 1.82 -1.04 1.38
H 0.35 1.62 1.64
H 2.59 1.82 1.13
H 1.50 0.29 -1.54
H 0.00 -0.66 -3.27
H -3.24 -0.61 -0.47
H -1.74 0.34 1.25

Bonds of each atom but hydrogen, with their lengths:
N1: C2 1.15
C2: N1 1.15, C3 1.46
C3: C2 1.46, C4 1.54, H14 1.09, H15 1.09
C4: C3 1.54, O5 1.41, C6 1.50, H16 1.10
O5: C4 1.41, H17 0.96
C6: C4 1.50, C7 1.39, C13 1.40
C7: C6 1.39, C8 1.39, H18 1.08
C8: C7 1.39, C9 1.40, H19 1.08
C9: C8 1.40, C10 1.44, C12 1.39
C10: C9 1.44, N11 1.16
N11: C10 1.16
C12: C9 1.39, C13 1.39, H20 1.07
C13: C6 1.40, C12 1.39, H21 1.09

Angles: N1–C2–C3 175°, C2–C3–C4 110°, C3–C4–O5 110°, C3–C4–C6 110°, O5–C4–C6 109°, C4–C6–C7 121°, C4–C6–C13 119°, C7–C6–C13 120°, C6–C7–C8 120°, C7–C8–C9 120°, C8–C9–C10 120°, C8–C9–C12 121°, C10–C9–C12 120°, C9–C10–N11 180°, C9–C12–C13 119°, C6–C13–C12 121°

C4 [C@@H]: H16, O5, C6 clockwise seen from C3

## CC(=O)C[C@@H]1C[C@H]1NC(C)=O

24
CC(=O)C[C@@H]1C[C@H]1NC(C)=O
C -0.94 -1.89 1.87
C -1.41 -2.07 0.46
O -1.29 -3.12 -0.13
C -2.06 -0.88 -0.22
C -1.19 0.35 -0.24
C -1.31 1.30 -1.41
C -0.08 0.44 -1.25
N 1.13 1.10 -0.88
C 1.97 0.61 0.06
C 3.23 1.42 0.29
O 1.73 -0.39 0.70
H -0.77 -2.86 2.33
H 0.00 -1.34 1.85
H -1.66 -1.31 2.45
H -2.31 -1.18 -1.24
H -2.99 -0.65 0.30
H -0.96 0.80 0.71
H -1.18 2.35 -1.22
H -2.00 1.05 -2.19
H 0.03 -0.41 -1.92
H 1.43 1.88 -1.44
H 3.32 2.27 -0.37
H 4.09 0.76 0.16
H 3.23 1.76 1.32

Bonds of each atom but hydrogen, with their lengths:
C1: C2 1.50, H12 1.09, H13 1.09, H14 1.09
C2: C1 1.50, O3 1.21, C4 1.52
O3: C2 1.21
C4: C2 1.52, C5 1.51, H15 1.09, H16 1.09
C5: C4 1.51, C6 1.51, C7 1.50, H17 1.08
C6: C5 1.51, C7 1.51, H18 1.07, H19 1.07
C7: C5 1.50, C6 1.51, N8 1.43, H20 1.09
N8: C7 1.43, C9 1.35, H21 1.01
C9: N8 1.35, C10 1.52, O11 1.21
C10: C9 1.52, H22 1.08, H23 1.09, H24 1.08
O11: C9 1.21

Angles: C1–C2–O3 122°, C1–C2–C4 118°, O3–C2–C4 120°, C2–C4–C5 114°, C4–C5–C6 119°, C4–C5–C7 119°, C6–C5–C7 60°, C5–C6–C7 60°, C5–C7–C6 60°, C5–C7–N8 119°, C6–C7–N8 117°, C7–N8–C9 123°, N8–C9–C10 115°, N8–C9–O11 123°, C10–C9–O11 122°